Bond dissociation enthalpies of CC(=O)NC1CCN([N+](=O)[O-])C(=O)C1, calculated (isolated molecules, 298.15 K, machine-learned potential, ±2 kJ/mol)

{"bond": "N-H", "radicals_formed": "CC(=O)[N]C1CCN([N+](=O)[O-])C(=O)C1 + [H]", "bond_dissociation_enthalpy_kj_per_mol": 452.1}
{"bond": "C-H", "radicals_formed": "CC(=O)NC1[CH]CN([N+](=O)[O-])C(=O)C1 + [H]", "bond_dissociation_enthalpy_kj_per_mol": 426.0}
{"bond": "C-H", "radicals_formed": "[CH2]C(=O)NC1CCN([N+](=O)[O-])C(=O)C1 + [H]", "bond_dissociation_enthalpy_kj_per_mol": 414.7}
{"bond": "C-N", "radicals_formed": "C[C]=O + [NH]C1CCN([N+](=O)[O-])C(=O)C1", "bond_dissociation_enthalpy_kj_per_mol": 406.4}
{"bond": "C-N", "radicals_formed": "CC([NH])=O + O=C1C[CH]CCN1[N+](=O)[O-]", "bond_dissociation_enthalpy_kj_per_mol": 402.1}
{"bond": "C-H", "radicals_formed": "CC(=O)NC1C[CH]N([N+](=O)[O-])C(=O)C1 + [H]", "bond_dissociation_enthalpy_kj_per_mol": 400.1}
{"bond": "C-H", "radicals_formed": "CC(=O)N[C]1CCN([N+](=O)[O-])C(=O)C1 + [H]", "bond_dissociation_enthalpy_kj_per_mol": 399.5}
{"bond": "C-H", "radicals_formed": "CC(=O)NC1[CH]C(=O)N([N+](=O)[O-])CC1 + [H]", "bond_dissociation_enthalpy_kj_per_mol": 397.4}
{"bond": "C-C", "radicals_formed": "[CH3] + O=[C]NC1CCN([N+](=O)[O-])C(=O)C1", "bond_dissociation_enthalpy_kj_per_mol": 374.2}
{"bond": "N-N", "radicals_formed": "CC(=O)NC1CC[N]C(=O)C1 + O=[N+][O-]", "bond_dissociation_enthalpy_kj_per_mol": 183.7}